Reaction enthalpies from bond strengths (calculated, gas phase, 298.15 K, bond dissociation enthalpies in kJ/mol, ±2 kJ/mol)

COC1CCCCC1O + CCl -> C + COC1CC(Cl)CCC1O
Broken: H-C in COC1CCCCC1O 414.4, C-Cl in CCl 349.7
Formed: H-C in C 438.0, C-Cl in COC1CC(Cl)CCC1O 354.7
ΔH = 764.1 - 792.7 = -28.6 kJ/mol